Isomers of C7H12O3S (computed, gas phase, 298.15 K, machine-learned potential, ±2 kJ/mol)

| isomer | enthalpy above the lowest of these (kJ/mol) |
| --- | --- |
| C=CO[C@@H](/C=C/[S@](C)=O)CO | 71 |
| C=C[C@@H](OC)O/C=C/[S@](C)=O | 97 |
| C=C(C)CO/C=C/S(C)(=O)=O | 1 |
| CC(=O)C/C=C/OC[S@@](C)=O | 12 |
| C=C[C@@H](C)O/C=C/S(C)(=O)=O | 0 |